**Reaction thermochemistry (computed, isolated molecules, 298.15 K, from a machine-learned potential, ±3 kJ/mol)**

reaction: reaction enthalpy (kJ/mol)
O=[N+]([O-])c1cc(C(F)(F)F)n[nH]1 + 3 hydrogen ([H][H]) ⇌ Nc1cc(C(F)(F)F)n[nH]1 + 2 water (O): -477
NCC(=O)c1ccccc1 + hydrogen ([H][H]) ⇌ NCC(O)c1ccccc1: -61
COC(C)CC1CC1 + hydrogen ([H][H]) ⇌ COC(C)CC(C)C: -156
CC(=O)CC=NCC=O + hydroxylamine (NO) ⇌ CC(CC=NCC=O)=NO + water (O): -46